Conformers (calculated, gas phase, atoms numbered as in the SMILES, hydrogens last, from a machine-learned potential, ±0.4 kJ/mol)

**CC(C)(CNC(=O)c1nnon1)c1nccnn1**

conformer: shape | ΔE (kJ/mol)
1: C1-C2-C4-N5 -179°; C2-C4-N5-C6 101°; C4-N5-C6-O7 1°; N5-C6-C8-N9 0°; C1-C2-C13-N14 60° | 0.0
2: C1-C2-C4-N5 -58°; C2-C4-N5-C6 101°; C4-N5-C6-O7 1°; N5-C6-C8-N9 179°; C1-C2-C13-N14 -60° | 0.6
3: C1-C2-C4-N5 -176°; C2-C4-N5-C6 103°; C4-N5-C6-O7 2°; N5-C6-C8-N9 -176°; C1-C2-C13-N14 -123° | 5.1

**COC(=O)/C(=C/c1ccc(Br)cc1)COC(=O)c1cnsc1**

1: C1-O2-C3-O4 -1°; O2-C3-C5-C6 -4°; C5-C6-C7-C8 -45°; C3-C5-C14-O15 137°; C5-C14-O15-C16 136° | 0.0
2: C1-O2-C3-O4 0°; O2-C3-C5-C6 -5°; C5-C6-C7-C8 53°; C3-C5-C14-O15 -156°; C5-C14-O15-C16 69° | 0.0
3: C1-O2-C3-O4 0°; O2-C3-C5-C6 178°; C5-C6-C7-C8 60°; C3-C5-C14-O15 -165°; C5-C14-O15-C16 73° | 1.6
4: C1-O2-C3-O4 1°; O2-C3-C5-C6 176°; C5-C6-C7-C8 45°; C3-C5-C14-O15 -141°; C5-C14-O15-C16 -137° | 1.8
5: C1-O2-C3-O4 2°; O2-C3-C5-C6 -175°; C5-C6-C7-C8 137°; C3-C5-C14-O15 142°; C5-C14-O15-C16 -69° | 4.5

**C[C@@H]1CCN(C(F)(F)F)[C@@H](NC(=O)Nc2ncno2)[C@@H](C)C1**

1: C4-N5-C6-F7 -175°; N5-C10-N11-C12 -103°; C10-N11-C12-O13 -6°; N11-C12-N14-C15 -4°; C12-N14-C15-N16 4°; hydrogen bond N11-H···N16 1.97 Å | 0.0
2: C4-N5-C6-F7 154°; N5-C10-N11-C12 -159°; C10-N11-C12-O13 -7°; N11-C12-N14-C15 -5°; C12-N14-C15-N16 3°; hydrogen bond N11-H···N16 2.00 Å | 11.6
3: C4-N5-C6-F7 58°; N5-C10-N11-C12 -125°; C10-N11-C12-O13 -13°; N11-C12-N14-C15 -3°; C12-N14-C15-N16 -177° | 19.7
4: C4-N5-C6-F7 69°; N5-C10-N11-C12 -111°; C10-N11-C12-O13 -2°; N11-C12-N14-C15 1°; C12-N14-C15-N16 -1°; hydrogen bond N11-H···N16 1.95 Å | 20.0